# Calculated tautomeric equilibria (gas phase, 298.15 K, ±0.04 eV)

tautomer A,tautomer B,ΔH (A to B) (eV),ΔG (A to B) (eV)
C=CC(c1nc(N)ns1)n1ccc([Si](C)(C)C[N+](=O)[O-])n1,C=CC(c1nc(=N)[nH]s1)n1ccc([Si](C)(C)C=[N+]([O-])O)n1,1.274,1.299
C=CC(c1nc(N)ns1)n1ccc([Si](C)(C)C[N+](=O)[O-])n1,C=CC(c1nc(=N)[nH]s1)n1ccc([Si](C)(C)C[N+](=O)[O-])n1,0.880,0.878
C=CC(c1nc(N)ns1)n1ccc([Si](C)(C)C[N+](=O)[O-])n1,C=CC(c1nc(N)ns1)n1ccc([Si](C)(C)C=[N+]([O-])O)n1,0.415,0.440